Calculated torsional energies (gas phase, the rest relaxed at each angle, atoms numbered as in the SMILES, hydrogens last, ±0.1 kcal/mol)

CC#C/C=C/CCl

C4-C5-C6-Cl7 angle (degrees)  relative energy (kcal/mol)
0                             0.6
30                            1.5
60                            2.5
90                            0.9
120                           0.0
150                           1.3
180                           2.9
210                           1.3
240                           0.0
270                           0.9
300                           2.5
330                           1.5

C/C(=C/[Si](C)(C)C)[N+](=O)[O-]

C1-C2-N8-O9 angle (degrees)  relative energy (kcal/mol)
0                            0.0
30                           0.6
60                           1.8
90                           3.0
120                          1.8
150                          0.6
180                          0.0
210                          0.6
240                          1.8
270                          3.0
300                          1.8
330                          0.6

C=Cc1ccncn1

C1-C2-C3-C4 angle (degrees)  relative energy (kcal/mol)
0                            0.7
30                           1.1
60                           3.3
90                           5.6
120                          4.0
150                          1.1
180                          0.0
210                          1.1
240                          4.0
270                          5.6
300                          3.3
330                          1.1

C[Si](C)(C)C1=NCCO1

C1-Si2-C5-N6 angle (degrees)  relative energy (kcal/mol)
0                             0.0
30                            0.3
60                            0.6
90                            0.2
120                           0.0
150                           0.2
180                           0.6
210                           0.2
240                           0.0
270                           0.2
300                           0.6
330                           0.3

Nc1ccc(C2=CCC2)cc1

C4-C5-C6-C7 angle (degrees)  relative energy (kcal/mol)
0                            0.0
30                           0.9
60                           3.1
90                           4.5
120                          3.1
150                          0.9
180                          0.0
210                          0.9
240                          3.1
270                          4.5
300                          3.1
330                          0.9